## Calculated reaction enthalpies from bond strengths (gas phase, 298.15 K, bond dissociation enthalpies in kcal/mol, ±0.6 kcal/mol)

NC(C=O)C(=O)OC[N+](=O)[O-] + CCl -> C + NC(Cl)(C=O)C(=O)OC[N+](=O)[O-]: ΔH -4.5 kcal/mol
  broken: H-C in NC(C=O)C(=O)OC[N+](=O)[O-] 68.5, C-Cl in CCl 83.6
  formed: H-C in C 104.7, C-Cl in NC(Cl)(C=O)C(=O)OC[N+](=O)[O-] 51.9